# Enthalpies of homolysis, calculated (gas phase, 298.15 K, ±0.4 kcal/mol)

## CS(=O)C1C=CCC1

{"bond": "C-H", "radicals_formed": "CS(=O)C1[C]=CCC1 + [H]", "enthalpy_of_homolysis_kcal_per_mol": 114.4}
{"bond": "C-H", "radicals_formed": "CS(=O)C1C=[C]CC1 + [H]", "enthalpy_of_homolysis_kcal_per_mol": 114.0}
{"bond": "C-H", "radicals_formed": "[CH2]S(=O)C1C=CCC1 + [H]", "enthalpy_of_homolysis_kcal_per_mol": 100.4}
{"bond": "C-H", "radicals_formed": "CS(=O)C1[CH]CC=C1 + [H]", "enthalpy_of_homolysis_kcal_per_mol": 95.9}
{"bond": "C-H", "radicals_formed": "CS(=O)[C]1C=CCC1 + [H]", "enthalpy_of_homolysis_kcal_per_mol": 85.3}
{"bond": "C-H", "radicals_formed": "CS(=O)C1C=C[CH]C1 + [H]", "enthalpy_of_homolysis_kcal_per_mol": 84.0}
{"bond": "C-S", "radicals_formed": "[CH3] + O=[S]C1C=CCC1", "enthalpy_of_homolysis_kcal_per_mol": 54.5}
{"bond": "C-S", "radicals_formed": "C[S]=O + [CH]1C=CCC1", "enthalpy_of_homolysis_kcal_per_mol": 40.0}

## C=C(C=CBr)C(=O)O

{"bond": "C-C", "radicals_formed": "C=[C]C(=O)O + [CH]=CBr", "enthalpy_of_homolysis_kcal_per_mol": 114.7}
{"bond": "C-H", "radicals_formed": "[CH]=C(C=CBr)C(=O)O + [H]", "enthalpy_of_homolysis_kcal_per_mol": 111.9}
{"bond": "O-H", "radicals_formed": "C=C(C=CBr)C([O])=O + [H]", "enthalpy_of_homolysis_kcal_per_mol": 109.8}
{"bond": "C-H", "radicals_formed": "C=C(C=[C]Br)C(=O)O + [H]", "enthalpy_of_homolysis_kcal_per_mol": 109.6}
{"bond": "C-O", "radicals_formed": "C=C([C]=O)C=CBr + [OH]", "enthalpy_of_homolysis_kcal_per_mol": 108.2}
{"bond": "C-H", "radicals_formed": "C=C([C]=CBr)C(=O)O + [H]", "enthalpy_of_homolysis_kcal_per_mol": 102.2}
{"bond": "C-C", "radicals_formed": "C=[C]C=CBr + O=[C]O", "enthalpy_of_homolysis_kcal_per_mol": 91.8}
{"bond": "C-Br", "radicals_formed": "[CH]=CC(=C)C(=O)O + [Br]", "enthalpy_of_homolysis_kcal_per_mol": 80.8}

## Cc1nc(C(=O)O)cs1

{"bond": "C-H", "radicals_formed": "Cc1nc(C(=O)O)[c]s1 + [H]", "enthalpy_of_homolysis_kcal_per_mol": 120.6}
{"bond": "O-H", "radicals_formed": "Cc1nc(C([O])=O)cs1 + [H]", "enthalpy_of_homolysis_kcal_per_mol": 111.2}
{"bond": "C-O", "radicals_formed": "Cc1nc([C]=O)cs1 + [OH]", "enthalpy_of_homolysis_kcal_per_mol": 110.7}
{"bond": "C-C", "radicals_formed": "Cc1n[c]cs1 + O=[C]O", "enthalpy_of_homolysis_kcal_per_mol": 108.3}
{"bond": "C-C", "radicals_formed": "[CH3] + O=C(O)c1cs[c]n1", "enthalpy_of_homolysis_kcal_per_mol": 106.5}
{"bond": "C-H", "radicals_formed": "[CH2]c1nc(C(=O)O)cs1 + [H]", "enthalpy_of_homolysis_kcal_per_mol": 89.7}

## CN=CCC#N

{"bond": "C-C", "radicals_formed": "[CH2]C=NC + [C]#N", "enthalpy_of_homolysis_kcal_per_mol": 108.0}
{"bond": "C-H", "radicals_formed": "CN=[C]CC#N + [H]", "enthalpy_of_homolysis_kcal_per_mol": 98.7}
{"bond": "C-H", "radicals_formed": "[CH2]N=CCC#N + [H]", "enthalpy_of_homolysis_kcal_per_mol": 89.3}
{"bond": "C-H", "radicals_formed": "CN=C[CH]C#N + [H]", "enthalpy_of_homolysis_kcal_per_mol": 84.5}
{"bond": "C-C", "radicals_formed": "[CH]=NC + [CH2]C#N", "enthalpy_of_homolysis_kcal_per_mol": 81.8}
{"bond": "C-N", "radicals_formed": "[CH3] + [N]=CCC#N", "enthalpy_of_homolysis_kcal_per_mol": 76.7}

## NCCNCC=O

{"bond": "N-H", "radicals_formed": "[NH]CCNCC=O + [H]", "enthalpy_of_homolysis_kcal_per_mol": 99.9}
{"bond": "N-H", "radicals_formed": "NCC[N]CC=O + [H]", "enthalpy_of_homolysis_kcal_per_mol": 95.4}
{"bond": "C-H", "radicals_formed": "NC[CH]NCC=O + [H]", "enthalpy_of_homolysis_kcal_per_mol": 92.1}
{"bond": "C-H", "radicals_formed": "N[CH]CNCC=O + [H]", "enthalpy_of_homolysis_kcal_per_mol": 90.5}
{"bond": "C-H", "radicals_formed": "NCCNC[C]=O + [H]", "enthalpy_of_homolysis_kcal_per_mol": 87.6}
{"bond": "C-N", "radicals_formed": "[NH2] + [CH2]CNCC=O", "enthalpy_of_homolysis_kcal_per_mol": 86.6}
{"bond": "C-N", "radicals_formed": "[CH2]CN + [NH]CC=O", "enthalpy_of_homolysis_kcal_per_mol": 84.0}
{"bond": "C-C", "radicals_formed": "[CH2]N + [CH2]NCC=O", "enthalpy_of_homolysis_kcal_per_mol": 75.4}
{"bond": "C-N", "radicals_formed": "[NH]CCN + [CH2]C=O", "enthalpy_of_homolysis_kcal_per_mol": 75.2}
{"bond": "C-C", "radicals_formed": "[CH2]NCCN + [CH]=O", "enthalpy_of_homolysis_kcal_per_mol": 75.1}
{"bond": "C-H", "radicals_formed": "NCCN[CH]C=O + [H]", "enthalpy_of_homolysis_kcal_per_mol": 72.9}

## CC(=O)NCNC(C)=O

{"bond": "N-H", "radicals_formed": "CC(=O)[N]CNC(C)=O + [H]", "enthalpy_of_homolysis_kcal_per_mol": 109.9}
{"bond": "C-N", "radicals_formed": "C[C]=O + CC(=O)NC[NH]", "enthalpy_of_homolysis_kcal_per_mol": 98.9}
{"bond": "C-H", "radicals_formed": "[CH2]C(=O)NCNC(C)=O + [H]", "enthalpy_of_homolysis_kcal_per_mol": 98.3}
{"bond": "C-H", "radicals_formed": "CC(=O)N[CH]NC(C)=O + [H]", "enthalpy_of_homolysis_kcal_per_mol": 97.9}
{"bond": "C-N", "radicals_formed": "CC([NH])=O + [CH2]NC(C)=O", "enthalpy_of_homolysis_kcal_per_mol": 93.7}
{"bond": "C-C", "radicals_formed": "[CH3] + CC(=O)NCN[C]=O", "enthalpy_of_homolysis_kcal_per_mol": 89.4}

## O=C=CB(O)O

{"bond": "B-O", "radicals_formed": "O=C=C[B]O + [OH]", "enthalpy_of_homolysis_kcal_per_mol": 146.7}
{"bond": "C-B", "radicals_formed": "[CH]=C=O + O[B]O", "enthalpy_of_homolysis_kcal_per_mol": 118.0}
{"bond": "O-H", "radicals_formed": "[O]B(O)C=C=O + [H]", "enthalpy_of_homolysis_kcal_per_mol": 116.4}
{"bond": "C-H", "radicals_formed": "O=C=[C]B(O)O + [H]", "enthalpy_of_homolysis_kcal_per_mol": 103.5}

## ClC=C(Cl)C1CC1

{"bond": "C-C", "radicals_formed": "Cl[C]=CCl + [CH]1CC1", "enthalpy_of_homolysis_kcal_per_mol": 110.5}
{"bond": "C-H", "radicals_formed": "Cl[C]=C(Cl)C1CC1 + [H]", "enthalpy_of_homolysis_kcal_per_mol": 109.3}
{"bond": "C-H", "radicals_formed": "ClC=C(Cl)C1[CH]C1 + [H]", "enthalpy_of_homolysis_kcal_per_mol": 108.7}
{"bond": "C-H", "radicals_formed": "ClC=C(Cl)[C]1CC1 + [H]", "enthalpy_of_homolysis_kcal_per_mol": 95.3}
{"bond": "C-Cl", "radicals_formed": "[Cl] + [CH]=C(Cl)C1CC1", "enthalpy_of_homolysis_kcal_per_mol": 94.2}
{"bond": "C-Cl", "radicals_formed": "ClC=[C]C1CC1 + [Cl]", "enthalpy_of_homolysis_kcal_per_mol": 90.6}